Calculated conformers of O=S(=O)(c1ccccc1)N(Cc1nnnn1C(F)(F)F)C(F)F (gas phase, atoms numbered as in the SMILES, hydrogens last, ±0.4 kJ/mol):

conformer,shape,ΔE (kJ/mol)
1,O1-S2-C4-C5 158°; O1-S2-N10-C11 175°; S2-N10-C11-C12 61°; N10-C11-C12-N13 -123°; N15-N16-C17-F18 -151°,0.00
2,O1-S2-C4-C5 -146°; O1-S2-N10-C11 160°; S2-N10-C11-C12 87°; N10-C11-C12-N13 -87°; N15-N16-C17-F18 67°,7.50
3,O1-S2-C4-C5 -41°; O1-S2-N10-C11 -164°; S2-N10-C11-C12 -89°; N10-C11-C12-N13 86°; N15-N16-C17-F18 -67°,7.75
4,O1-S2-C4-C5 23°; O1-S2-N10-C11 -45°; S2-N10-C11-C12 149°; N10-C11-C12-N13 125°; N15-N16-C17-F18 30°,9.03